Distorted molecules: computed positions (Å) and forces (eV/Å, ±0.009); atoms in the order of the SMILES, hydrogens last

C=C[C@H](O/C=C/CCO)N(C)C

Energy above the relaxed shape: 0.512 eV

Positions:
C1 1.863 -1.182 -1.341
C2 1.523 -1.861 -0.249
C3 0.631 -1.339 0.843
O4 0.170 -0.006 0.551
C5 -0.872 0.065 -0.317
C6 -1.435 1.222 -0.666
C7 -2.567 1.303 -1.643
C8 -2.168 1.983 -2.948
O9 -1.661 3.327 -2.699
N10 1.279 -1.373 2.113
C11 2.481 -0.553 2.189
C12 0.367 -1.063 3.203
H13 2.504 -1.625 -2.089
H14 1.515 -0.172 -1.505
H15 1.881 -2.870 -0.090
H16 -0.253 -1.982 0.917
H17 -1.225 -0.884 -0.711
H18 -1.054 2.135 -0.223
H19 -2.925 0.297 -1.875
H20 -3.402 1.858 -1.210
H21 -3.021 2.028 -3.623
H22 -1.378 1.404 -3.436
H23 -0.947 3.319 -2.249
H24 3.166 -0.823 1.389
H25 2.262 0.518 2.117
H26 2.970 -0.745 3.142
H27 0.861 -1.273 4.149
H28 -0.517 -1.695 3.128
H29 0.048 -0.014 3.197

Forces:
C1 0.020 0.010 -0.021
C2 -0.013 0.020 0.017
C3 0.013 0.006 -0.007
O4 -0.002 0.007 -0.003
C5 -0.043 0.006 -0.022
C6 0.021 -0.049 0.025
C7 -0.029 0.007 -0.039
C8 1.040 0.594 0.622
O9 -8.572 -0.453 -5.368
N10 0.029 0.000 -0.017
C11 -0.019 -0.035 0.032
C12 -0.012 0.023 -0.011
H13 -0.016 0.003 0.010
H14 0.002 -0.007 0.003
H15 0.008 -0.024 0.006
H16 -0.007 0.002 0.000
H17 0.012 0.011 0.001
H18 -0.007 -0.004 -0.021
H19 -0.015 0.005 0.003
H20 0.005 -0.003 0.007
H21 0.129 0.459 0.062
H22 -0.092 -0.037 -0.010
H23 7.549 -0.543 4.738
H24 0.008 0.004 -0.014
H25 -0.009 0.024 -0.004
H26 -0.001 0.001 -0.003
H27 0.009 0.001 0.010
H28 -0.007 -0.006 0.001
H29 0.000 -0.018 0.005

O=C(O)C/C(=C/B(O)O)C1CC1

Energy above the relaxed shape: 0.267 eV

Positions:
O1 2.162 2.299 -0.649
C2 2.107 1.336 0.092
O3 3.106 0.379 0.121
C4 0.976 0.974 1.021
C5 0.025 -0.087 0.374
C6 0.340 -1.377 0.472
B7 -0.420 -2.610 -0.121
O8 0.108 -3.861 0.008
O9 -1.594 -2.497 -0.838
C10 -1.133 0.438 -0.400
C11 -1.972 1.543 0.192
C12 -1.119 1.803 -1.005
H13 3.746 0.682 -0.492
H14 0.429 1.827 1.248
H15 1.418 0.520 1.923
H16 1.241 -1.593 1.032
H17 0.957 -3.890 0.489
H18 -1.922 -3.394 -1.066
H19 -1.677 -0.299 -0.943
H20 -1.699 1.983 1.138
H21 -3.086 1.446 0.105
H22 -1.627 1.936 -1.912
H23 -0.276 2.441 -0.870

Forces:
O1 0.011 -0.921 0.879
C2 0.500 -0.115 -0.843
O3 -1.854 0.495 1.038
C4 0.539 -2.364 -0.467
C5 0.512 1.459 -0.274
C6 -0.288 -0.802 -0.048
B7 -0.039 0.414 -0.361
O8 0.719 -0.341 0.478
O9 0.064 -1.080 0.250
C10 0.479 -0.159 0.712
C11 -1.641 -0.073 0.183
C12 -0.093 0.286 0.862
H13 1.098 0.422 -1.048
H14 -0.757 1.592 0.514
H15 -0.272 0.311 -0.311
H16 0.143 -0.083 0.114
H17 -0.868 0.106 -0.452
H18 0.365 0.964 0.156
H19 -0.198 -0.347 -0.159
H20 0.256 -0.053 0.049
H21 1.309 0.109 -0.175
H22 -0.449 0.011 -1.134
H23 0.465 0.167 0.039

COC[C@H](F)CN

Energy above the relaxed shape: 1.994 eV

Positions:
C1 0.504 2.563 -0.609
O2 0.690 1.379 0.191
C3 0.548 0.212 -0.775
C4 0.699 -1.102 0.092
F5 0.750 -2.071 -0.750
C6 -0.457 -1.230 1.168
N7 -1.616 -1.380 0.390
H8 0.578 3.236 0.059
H9 -0.496 2.542 -1.031
H10 1.215 2.645 -1.427
H11 -0.521 0.103 -1.298
H12 1.346 0.198 -1.447
H13 1.657 -0.983 0.721
H14 -0.489 -0.352 1.682
H15 -0.128 -2.156 1.740
H16 -2.406 -1.390 1.193
H17 -1.684 -2.315 -0.093

Forces:
C1 -0.823 -5.246 -3.280
O2 -0.493 -2.048 -3.064
C3 -2.697 -0.620 3.219
C4 0.715 5.569 3.869
F5 0.027 -3.478 -2.082
C6 3.639 -3.772 -3.171
N7 -4.882 -1.340 1.910
H8 0.645 5.466 4.181
H9 -0.210 0.143 -0.139
H10 0.271 0.024 0.105
H11 2.276 0.849 1.096
H12 1.148 0.379 -1.324
H13 -0.935 -0.421 -1.161
H14 0.071 2.141 1.763
H15 -0.638 1.174 0.059
H16 1.653 -0.188 -2.928
H17 0.231 1.368 0.944

CN(/C=C/CCO)CC1CC1

Energy above the relaxed shape: 2.514 eV

Positions:
C1 -2.399 -0.544 -0.244
N2 -1.159 -1.111 0.234
C3 -0.093 -1.176 -0.405
C4 0.018 -0.794 -1.846
C5 1.349 -0.855 -2.559
C6 1.882 0.559 -2.767
O7 2.144 1.187 -1.560
C8 -0.986 -0.712 1.664
C9 -0.758 0.661 2.044
C10 0.023 1.083 3.245
C11 0.691 1.174 1.872
H12 -3.263 -0.611 0.437
H13 -2.301 0.519 -0.542
H14 -2.699 -1.086 -1.232
H15 0.801 -1.460 0.000
H16 -0.938 -0.402 -2.370
H17 1.968 -1.495 -1.919
H18 1.211 -1.357 -3.456
H19 2.968 0.457 -3.222
H20 1.215 1.160 -3.298
H21 1.358 1.024 -0.942
H22 -0.205 -1.362 2.031
H23 -1.920 -1.146 2.279
H24 -1.441 1.325 1.675
H25 0.382 0.209 3.832
H26 -0.231 1.955 3.703
H27 1.464 0.462 1.560
H28 0.890 2.093 1.471

Forces:
C1 -0.715 -0.555 -3.174
N2 -6.521 1.527 6.649
C3 3.697 2.286 -11.062
C4 -1.766 -0.461 3.533
C5 -1.219 0.517 1.992
C6 3.704 -2.051 0.220
O7 -1.287 0.319 2.688
C8 -2.408 -4.185 1.900
C9 2.747 0.922 -0.812
C10 1.568 -3.865 -1.582
C11 -0.613 -2.324 1.133
H12 0.860 -0.330 0.086
H13 0.193 -0.279 0.171
H14 0.464 0.821 1.694
H15 1.915 -0.841 1.546
H16 1.859 -0.698 0.840
H17 0.474 0.462 -0.262
H18 0.008 -0.836 -1.947
H19 -2.342 0.467 0.194
H20 -0.950 0.715 -1.565
H21 1.429 0.227 -1.380
H22 0.606 -0.005 0.205
H23 1.587 0.951 -1.488
H24 -1.847 1.709 -0.600
H25 -0.348 1.107 -0.053
H26 -0.626 2.033 1.361
H27 -0.492 0.010 0.560
H28 0.024 2.356 -0.845

c1csc([C@H]2OCOO2)c1

Energy above the relaxed shape: 1.044 eV

Positions:
C1 -1.734 -1.848 1.319
C2 -2.605 -0.833 1.079
S3 -1.684 0.442 0.248
C4 -0.253 -0.439 0.160
C5 0.939 0.087 -0.316
O6 0.801 0.868 -1.624
C7 1.576 1.994 -1.392
O8 2.460 1.766 -0.400
O9 1.484 1.089 0.532
C10 -0.367 -1.687 0.847
H11 -2.008 -2.747 1.756
H12 -3.607 -0.709 1.292
H13 1.745 -0.732 -0.540
H14 0.866 2.775 -1.223
H15 2.178 2.208 -2.346
H16 0.514 -2.288 0.884

Forces:
C1 1.764 -0.030 -0.627
C2 3.863 1.084 -1.349
S3 -1.692 0.102 0.131
C4 -2.679 -3.129 2.798
C5 4.707 1.303 -3.507
O6 -0.169 -2.353 1.635
C7 0.070 0.944 -3.702
O8 -0.181 -1.045 1.738
O9 0.434 -0.055 0.154
C10 -1.598 3.000 -1.387
H11 -0.659 -1.468 0.927
H12 -1.702 0.142 0.384
H13 -1.441 1.390 0.532
H14 -0.034 1.047 0.571
H15 -0.618 -0.148 1.336
H16 -0.065 -0.783 0.367

CC(=O)/C=C/C=C/[Si](C)(C)C

Energy above the relaxed shape: 0.429 eV

Positions:
C1 -1.594 -2.313 3.893
C2 -0.811 -3.148 2.955
O3 -0.572 -4.342 3.119
C4 -0.236 -2.480 1.726
C5 -0.424 -1.208 1.422
C6 0.044 -0.583 0.238
C7 -0.097 0.681 -0.129
Si8 0.533 1.505 -1.663
C9 1.648 2.959 -1.188
C10 -0.926 2.162 -2.703
C11 1.499 0.233 -2.662
H12 -0.926 -1.485 4.301
H13 -2.473 -1.899 3.453
H14 -1.940 -2.992 4.726
H15 0.300 -3.176 1.013
H16 -1.007 -0.552 2.077
H17 0.627 -1.241 -0.449
H18 -0.702 1.325 0.559
H19 2.510 2.566 -0.627
H20 1.089 3.693 -0.583
H21 2.011 3.451 -2.099
H22 -1.586 1.323 -3.020
H23 -0.556 2.606 -3.608
H24 -1.518 2.864 -2.147
H25 1.891 0.719 -3.620
H26 2.335 -0.106 -2.067
H27 0.807 -0.603 -2.941

Forces:
C1 0.559 -0.340 2.408
C2 1.290 -0.777 -1.514
O3 -0.473 1.010 0.175
C4 0.208 -2.349 -0.038
C5 -0.971 1.294 0.701
C6 1.585 -1.391 -1.729
C7 -1.128 1.795 0.721
Si8 -0.036 0.346 -0.772
C9 -0.271 -0.404 -0.039
C10 0.210 -1.549 0.317
C11 -0.634 0.701 -1.282
H12 -1.005 -1.011 -0.455
H13 -0.433 0.476 -0.489
H14 0.521 0.891 -0.731
H15 -0.563 0.888 1.010
H16 0.197 -0.290 0.005
H17 -0.431 0.358 0.574
H18 0.483 -0.445 -0.423
H19 -0.246 0.339 -0.078
H20 0.358 -0.255 -0.160
H21 -0.044 -0.043 0.246
H22 0.360 0.470 0.306
H23 0.187 0.419 -0.366
H24 -0.292 0.426 0.171
H25 -0.483 -0.747 1.261
H26 0.247 -0.363 -0.029
H27 0.804 0.553 0.210

CC(C)(C)[C@H]1O[C@H]1CN

Energy above the relaxed shape: 0.409 eV

Positions:
C1 -0.777 -2.104 0.140
C2 0.346 -1.022 -0.033
C3 1.703 -1.806 0.039
C4 0.243 -0.569 -1.541
C5 0.285 -0.055 0.971
O6 1.092 1.124 0.865
C7 -0.332 1.277 0.991
C8 -1.034 2.020 -0.113
N9 -0.912 3.471 0.005
H10 -1.753 -1.625 0.046
H11 -0.703 -2.532 1.142
H12 -0.730 -2.922 -0.579
H13 1.815 -2.220 1.041
H14 1.792 -2.623 -0.678
H15 2.518 -1.104 -0.134
H16 0.467 -1.374 -2.243
H17 -0.763 -0.213 -1.763
H18 0.952 0.238 -1.713
H19 0.368 -0.517 1.954
H20 -0.625 1.630 1.979
H21 -2.095 1.763 -0.103
H22 -0.634 1.733 -1.078
H23 -1.296 3.788 0.886
H24 0.067 3.727 0.008

Forces:
C1 0.157 0.835 0.646
C2 0.256 -4.849 -5.306
C3 -0.269 0.750 0.602
C4 -0.058 0.531 1.026
C5 -0.177 2.259 2.618
O6 0.038 0.167 0.043
C7 0.011 0.104 0.055
C8 -0.026 0.004 -0.008
N9 0.004 -0.010 0.019
H10 -0.072 -0.068 0.033
H11 -0.113 -0.081 0.013
H12 0.289 0.259 -0.063
H13 0.135 -0.060 0.048
H14 -0.329 0.169 -0.033
H15 0.107 -0.049 0.026
H16 0.032 -0.131 0.355
H17 0.015 0.032 -0.058
H18 -0.011 0.064 -0.144
H19 -0.016 0.101 0.149
H20 0.010 -0.012 -0.007
H21 0.012 0.001 0.002
H22 0.003 -0.008 -0.007
H23 0.010 -0.006 -0.012
H24 -0.007 -0.002 0.000

N#CCC[C@H](CN)CF

Energy above the relaxed shape: 1.202 eV

Positions:
N1 -0.987 -2.575 -1.862
C2 -0.677 -1.456 -1.875
C3 -0.466 -0.026 -1.893
C4 0.724 0.327 -0.939
C5 0.450 -0.061 0.486
C6 -0.676 0.523 1.238
N7 -1.914 0.162 0.680
C8 1.757 0.019 1.170
F9 2.102 1.431 1.271
H10 -1.407 0.439 -1.632
H11 -0.087 0.258 -2.962
H12 1.591 -0.099 -1.455
H13 0.818 1.473 -1.028
H14 0.255 -1.275 0.488
H15 -0.511 0.357 2.271
H16 -0.549 1.588 1.101
H17 -2.738 0.581 1.279
H18 -2.124 -0.873 0.775
H19 1.705 -0.297 2.272
H20 2.642 -0.404 0.748

Forces:
N1 0.385 0.384 0.090
C2 -0.847 -0.963 -0.272
C3 1.910 0.570 -1.740
C4 -1.999 2.435 -1.796
C5 1.686 -5.084 -0.930
C6 1.123 1.791 -0.487
N7 -4.626 -1.198 1.388
C8 0.433 1.979 3.789
F9 -0.220 -0.887 -0.119
H10 0.069 0.282 -0.055
H11 -1.083 -0.405 1.755
H12 0.112 -0.109 0.918
H13 0.081 -1.621 0.313
H14 0.384 2.481 -0.143
H15 -0.063 -0.510 1.238
H16 -0.236 0.631 0.163
H17 2.178 -0.813 -1.606
H18 0.692 1.479 -0.207
H19 -0.027 0.205 -1.538
H20 0.050 -0.648 -0.762